## Reaction thermochemistry (computed, gas phase, 298.15 K, machine-learned potential, ±2 kJ/mol)

| reaction | reaction enthalpy (kJ/mol) |
| --- | --- |
| O=C(O)CC1CC1S + methylamine, CN ⇌ CNC(=O)CC1CC1S + water, O | -25.4 |
| O=C(O)CC1CC1S ⇌ CC1CC1S + carbon dioxide, O=C=O | -27.9 |
| O=C(O)CC1CC1S + hydrogen, [H][H] ⇌ CC(S)CCC(=O)O | -157.3 |
| O=C(O)CC1CC1S + chlorine, ClCl ⇌ O=C(O)CC1(Cl)CC1S + hydrogen chloride, Cl | -122.2 |